# Calculated effects of one substituent (gas phase, 298.15 K, ±2 kJ/mol)

## Bond dissociation enthalpy

substituent: molecule; product; bond dissociation enthalpy (kJ/mol)
chloro: O=C(CC(F)F)SCCl; O=[C]SCCl + [CH2]C(F)F; 347.8
H: CSC(=O)CC(F)F; CS[C]=O + [CH2]C(F)F; 349.2
methoxycarbonyl: COC(=O)CSC(=O)CC(F)F; COC(=O)CS[C]=O + [CH2]C(F)F; 353.3
chloromethyl: O=C(CC(F)F)SCCCl; O=[C]SCCCl + [CH2]C(F)F; 354.0
cyanomethyl: N#CCCSC(=O)CC(F)F; N#CCCS[C]=O + [CH2]C(F)F; 355.1
dihydroxyboryl: O=C(CC(F)F)SCB(O)O; O=[C]SCB(O)O + [CH2]C(F)F; 357.4

H: C=Cc1cccnc1 (3-vinylpyridine); C=Cc1c[c]cnc1 + [H]; 472.9
aminomethyl: C=Cc1cccnc1CN; C=Cc1c[c]cnc1CN + [H]; 473.4
acetyl: C=Cc1cccnc1C(C)=O; C=Cc1c[c]cnc1C(C)=O + [H]; 473.8
ethyl: C=Cc1cccnc1CC; C=Cc1c[c]cnc1CC + [H]; 473.8
methyl: C=Cc1cccnc1C; C=Cc1c[c]cnc1C + [H]; 474.0
ethynyl: C#Cc1ncccc1C=C; C#Cc1nc[c]cc1C=C + [H]; 474.3
vinyl: C=Cc1cccnc1C=C; C=Cc1c[c]cnc1C=C + [H]; 474.6
methylsulfinyl: C=Cc1cccnc1S(C)=O; C=Cc1c[c]cnc1S(C)=O + [H]; 474.7
carbamoyl: C=Cc1cccnc1C(N)=O; C=Cc1c[c]cnc1C(N)=O + [H]; 475.0
cyclopropyl: C=Cc1cccnc1C1CC1; C=Cc1c[c]cnc1C1CC1 + [H]; 475.0
cyano: C=Cc1cccnc1C#N; C=Cc1c[c]cnc1C#N + [H]; 475.4
phosphono: C=Cc1cccnc1P(=O)(O)O; C=Cc1c[c]cnc1P(=O)(O)O + [H]; 476.0
dimethylamino: C=Cc1cccnc1N(C)C; C=Cc1c[c]cnc1N(C)C + [H]; 476.8
chloro: C=Cc1cccnc1Cl; C=Cc1c[c]cnc1Cl + [H]; 477.1
acetoxy: C=Cc1cccnc1OC(C)=O; C=Cc1c[c]cnc1OC(C)=O + [H]; 477.2
nitro: C=Cc1cccnc1[N+](=O)[O-]; C=Cc1c[c]cnc1[N+](=O)[O-] + [H]; 477.6
acetamido: C=Cc1cccnc1NC(C)=O; C=Cc1c[c]cnc1NC(C)=O + [H]; 477.6
methylsulfonyloxy: C=Cc1cccnc1OS(C)(=O)=O; C=Cc1c[c]cnc1OS(C)(=O)=O + [H]; 478.6
hydroperoxy: C=Cc1cccnc1OO; C=Cc1c[c]cnc1OO + [H]; 482.0
sulfooxy: C=Cc1cccnc1OS(=O)(=O)O; C=Cc1c[c]cnc1OS(=O)(=O)O + [H]; 482.4

## Imine formation with methylamine with CN

substituent: molecule; product; reaction enthalpy (kJ/mol)
acetoxy: CC(=O)OCC(=O)Cc1ccc(F)cc1; CN=C(COC(C)=O)Cc1ccc(F)cc1 + O; -6.2
cyanomethyl: N#CCCC(=O)Cc1ccc(F)cc1; CN=C(CCC#N)Cc1ccc(F)cc1 + O; -5.4
H: CC(=O)Cc1ccc(F)cc1; CN=C(C)Cc1ccc(F)cc1 + O; -3.8
silyl: O=C(C[SiH3])Cc1ccc(F)cc1; CN=C(C[SiH3])Cc1ccc(F)cc1 + O; -3.5
amino: NCC(=O)Cc1ccc(F)cc1; CN=C(CN)Cc1ccc(F)cc1 + O; 0.6
isopropyl: CC(C)CC(=O)Cc1ccc(F)cc1; CN=C(Cc1ccc(F)cc1)CC(C)C + O; 1.2